Bond dissociation enthalpies, calculated (isolated molecules, 298.15 K, ±2 kJ/mol)

O=[N+]([O-])N1CCC(O)C1

bond: radicals formed; bond dissociation enthalpy (kJ/mol)
N-N: O=[N+][O-] + OC1CC[N]C1; 196.6
C-H: O=[N+]([O-])N1[CH]C(O)CC1 + hydrogen atom, [H]; 385.4
C-H: O=[N+]([O-])N1[CH]CC(O)C1 + hydrogen atom, [H]; 390.1
C-O: O=[N+]([O-])N1C[CH]CC1 + hydroxyl radical, [OH]; 395.4
C-H: O=[N+]([O-])N1CC[C](O)C1 + hydrogen atom, [H]; 400.7
C-H: O=[N+]([O-])N1C[CH]C(O)C1 + hydrogen atom, [H]; 417.7
O-H: [O]C1CCN([N+](=O)[O-])C1 + hydrogen atom, [H]; 446.0

O=[N+]([O-])N1CCC(S)C1

N-N: O=[N+][O-] + SC1CC[N]C1; 193.3
C-S: O=[N+]([O-])N1C[CH]CC1 + sulfanyl radical, [SH]; 302.4
S-H: O=[N+]([O-])N1CCC([S])C1 + hydrogen atom, [H]; 367.8
C-H: O=[N+]([O-])N1[CH]C(S)CC1 + hydrogen atom, [H]; 381.3
C-H: O=[N+]([O-])N1[CH]CC(S)C1 + hydrogen atom, [H]; 386.9
C-H: O=[N+]([O-])N1CC[C](S)C1 + hydrogen atom, [H]; 387.7
C-H: O=[N+]([O-])N1C[CH]C(S)C1 + hydrogen atom, [H]; 407.8

O=[N+]([O-])N1CCCC1

N-N: O=[N+][O-] + C1CC[N]C1; 196.2
C-H: O=[N+]([O-])N1[CH]CCC1 + hydrogen atom, [H]; 385.1
C-H: O=[N+]([O-])N1C[CH]CC1 + hydrogen atom, [H]; 412.0